**Bond strengths, computed (gas phase, 298.15 K, ±0.5 kcal/mol)**

**BrC1CSCS1**

| bond | radicals formed | bond dissociation enthalpy (kcal/mol) |
| --- | --- | --- |
| C-Br | [Br] + [CH]1CSCS1 | 61.1 |
| C-H | BrC1CS[CH]S1 + [H] | 87.3 |
| C-H | BrC1[CH]SCS1 + [H] | 87.7 |
| C-H | Br[C]1CSCS1 + [H] | 92.4 |

**C=CN1CCC(S)CC1=O**

| bond | radicals formed | bond dissociation enthalpy (kcal/mol) |
| --- | --- | --- |
| C-S | C=CN1CC[CH]CC1=O + [SH] | 74.2 |
| S-H | C=CN1CCC([S])CC1=O + [H] | 88.0 |
| C-H | C=CN1CCC(S)[CH]C1=O + [H] | 92.7 |
| C-H | C=CN1[CH]CC(S)CC1=O + [H] | 92.9 |
| C-H | C=CN1CC[C](S)CC1=O + [H] | 93.3 |
| C-H | C=CN1C[CH]C(S)CC1=O + [H] | 98.4 |
| C-N | [CH]=C + O=C1CC(S)CC[N]1 | 108.0 |
| C-H | [CH]=CN1CCC(S)CC1=O + [H] | 112.1 |
| C-H | C=[C]N1CCC(S)CC1=O + [H] | 112.3 |

**CC(=O)OC(C)c1ccc(C)cc1**

| bond | radicals formed | bond dissociation enthalpy (kcal/mol) |
| --- | --- | --- |
| C-O | CC([O])=O + C[CH]c1ccc(C)cc1 | 77.7 |
| C-C | CC(=O)O[CH]c1ccc(C)cc1 + [CH3] | 77.8 |
| C-H | [CH2]c1ccc(C(C)OC(C)=O)cc1 + [H] | 89.4 |
| C-H | C[C](OC(C)=O)c1ccc(C)cc1 + [H] | 91.9 |
| C-C | [CH3] + Cc1ccc(C(C)O[C]=O)cc1 | 93.6 |
| C-H | [CH2]C(=O)OC(C)c1ccc(C)cc1 + [H] | 98.5 |
| C-O | C[C]=O + Cc1ccc(C(C)[O])cc1 | 100.6 |
| C-C | C[CH]OC(C)=O + Cc1cc[c]cc1 | 101.4 |
| C-H | [CH2]C(OC(C)=O)c1ccc(C)cc1 + [H] | 103.1 |
| C-C | CC(=O)OC(C)c1cc[c]cc1 + [CH3] | 103.4 |
| C-H | CC(=O)OC(C)c1[c]cc(C)cc1 + [H] | 112.3 |
| C-H | CC(=O)OC(C)c1c[c]c(C)cc1 + [H] | 112.6 |